Computed enthalpies of isomers (gas phase, 298.15 K):

C6H12N2O2 (±0.8 kJ/mol)

isomer: ΔH relative to the lowest isomer listed (kJ/mol)
CN(C)/C(C[C@H]1CO1)=N\O: 17.5
CN(C)/C(C[C@H]1CO1)=N/O: 0.0

C10H17NO (±0.9 kJ/mol)

CN[C@H]1[C@H]2CCC[C@@H]2[C@@H]1C(C)=O: 98.4
CN[C@H]1[C@H]2CCC[C@@H]2[C@H]1C(C)=O: 91.2
CN[C@H]1[C@@H]2CCC[C@H]2[C@H]1C(C)=O: 89.2
CN[C@H]1[C@H]2CCC[C@H]2[C@@H]1C(C)=O: 0.0

C7H13NO2 (±0.8 kJ/mol)

CC(=O)OC/C=C\CCN: 5.5
CC(=O)OC/C=C/CCN: 0.0

C6H9NO (±1.5 kJ/mol)

C#CCN1CCCO1: 348.9
CC#C/C=N\CCO: 205.2
CC(=O)CCC#CN: 152.7
CC(=O)CC=C=CN: 147.6
COC/C=C/CC#N: 115.7
NC/C=C/C=C/C=O: 103.9
CC(=O)N[C@H]1C=CC1: 85.1
C=C[C@H](C#N)CCO: 75.2
C/C(=C\CC#N)CO: 70.1
C=CC[C@H]1CNC1=O: 68.8
C/C=C/C=C/C(N)=O: 4.1
N#C[C@H]1CCC[C@H]1O: 0.0

C6H11PS (±0.8 kJ/mol)

C=C(S)/C=C\P(C)C: 13.6
C=C(S)/C=C/P(C)C: 0.0

C11H21NO2 (±1 kJ/mol)

CC(=O)O[C@H]1CCC[C@@H](C(C)(C)C)N1: 11.3
CC(=O)O[C@H]1CCC[C@H](C(C)(C)C)N1: 0.0